## Geometry (computed, gas phase, Å, at the energy minimum)

58
C17H36O3SSi
H 2.56 -0.26 1.83
C 0.45 -1.71 2.52
H -2.17 -0.55 -3.79
H -2.22 -0.47 -5.56
H -1.42 -1.83 -4.76
H 0.80 -1.59 -1.21
H 0.97 -2.75 4.30
H 1.52 0.14 -3.53
H -0.90 1.92 -1.03
C 1.27 -1.83 3.81
C 2.20 0.45 4.50
C -2.08 -1.09 0.22
H 1.57 -0.01 -1.10
C -0.85 1.76 0.05
O -0.12 -0.10 -2.31
H -2.45 1.08 2.55
H 1.43 0.26 -6.01
H 2.83 1.93 3.10
O -2.28 3.89 0.46
C 0.39 -0.27 1.96
H 3.19 -0.02 4.45
H -2.77 -0.84 1.03
H 0.32 -2.85 0.66
C -1.60 -0.76 -4.70
H 1.96 -2.42 1.14
C 0.56 -0.39 -3.52
H -1.49 2.58 2.82
H 1.37 -1.03 5.79
S -2.36 2.47 0.63
H 2.33 -1.97 3.54
C -0.58 1.52 -4.64
C 1.18 -0.66 4.79
C 0.59 -0.52 -1.16
C -2.38 2.15 2.37
Si -0.51 -0.09 0.32
H 1.10 1.92 3.38
H -1.16 1.83 -5.51
H 1.10 -3.70 1.98
H -2.59 -0.87 -0.72
C 1.97 1.27 3.24
H 0.35 2.10 -4.64
H 0.72 -1.36 -6.04
H 0.16 -0.25 4.81
C 1.75 0.46 1.96
C -0.29 0.02 -4.71
H 1.82 1.14 1.11
H 0.76 -1.47 -3.56
C 0.98 -2.73 1.51
H -0.58 -2.00 2.76
H -1.87 -2.15 0.26
H -1.14 1.77 -3.75
O -3.45 1.75 0.04
H -0.26 0.29 2.65
H -0.09 -0.03 -6.86
C 0.49 -0.30 -5.97
H 2.23 1.13 5.36
H -0.04 2.38 0.44
H -3.27 2.66 2.74

Structure: C[C@H]1CCCCC[C@H]1[Si@](C)(COCC(C)(C)C)CS(C)(=O)=O

58
C17H36O3SSi
C -0.63 5.07 2.79
C 4.78 -2.20 -0.94
H -4.59 0.99 -0.24
C 3.32 -2.08 -0.53
C -3.28 -1.40 -0.62
H 2.09 0.96 1.90
H -3.20 2.01 0.12
C -1.29 0.11 -2.76
O 0.28 2.89 3.86
H 3.10 -4.17 -0.00
H -1.90 2.56 2.09
H 0.05 5.67 3.38
O 1.36 3.74 1.80
H -0.79 5.53 1.81
C -1.79 -1.34 -2.74
H -3.59 -2.47 -2.43
H -1.82 -1.70 -3.77
H 3.78 -0.63 1.00
H 3.59 -3.14 1.34
H -0.89 1.73 -1.42
O 1.78 -0.56 0.51
C -3.19 -1.49 -2.14
H -3.85 -0.75 -2.60
H -1.08 -1.98 -2.21
C -0.94 2.56 1.58
H 1.92 -3.10 0.78
H 1.38 -2.08 -1.50
S 0.17 3.51 2.57
H 0.36 0.52 -1.46
H 5.06 -1.42 -1.65
H -0.33 -1.22 2.80
C 2.43 -2.18 -1.77
H 1.78 1.51 0.26
H 5.44 -2.13 -0.07
H -4.33 -1.53 -0.33
C 2.96 -3.19 0.46
H -2.12 0.74 -3.10
Si -0.35 0.76 1.35
C -0.71 -0.20 2.90
H -1.57 4.92 3.32
H -0.52 0.20 -3.53
H -1.77 -0.26 3.12
H -2.74 -2.24 -0.19
H 2.57 -3.15 -2.26
H -0.81 -1.01 -0.12
H 4.96 -3.17 -1.41
H -1.03 3.07 0.62
C 1.50 0.75 1.00
H -2.95 -0.24 1.10
C 3.13 -0.72 0.12
H -0.21 0.27 3.75
C -3.52 1.12 -0.42
H 3.40 0.07 -0.58
C -0.72 0.65 -1.44
H -3.38 1.32 -1.48
C -1.22 0.01 -0.14
C -2.75 -0.12 0.03
H 2.67 -1.40 -2.49

Structure: C[C@H]1CCCCC[C@H]1[Si@@](C)(COCC(C)(C)C)CS(C)(=O)=O

58
C17H36O3SSi
H 5.90 -2.16 -0.00
H -2.95 1.00 0.60
H -2.17 -3.39 -2.11
C -2.52 1.96 0.30
H 2.40 -3.49 0.04
H -0.52 2.83 -3.52
H -1.74 2.40 2.29
C 3.52 -2.74 2.44
H -0.17 0.76 2.92
H -2.49 4.47 -0.72
H -3.98 4.43 -1.62
H 5.93 -3.36 1.29
C -3.09 3.85 -1.39
O -3.16 -0.90 -1.33
C 4.00 -2.42 1.02
C -1.09 1.72 -0.26
H 5.92 -1.65 1.69
C 5.53 -2.39 1.00
C 3.49 -3.47 0.04
H 3.87 -2.00 3.15
Si -0.30 0.21 0.52
H -0.30 3.66 -1.99
C -0.96 2.97 -2.52
C -0.61 -0.05 2.33
H -0.15 -0.98 2.65
C 3.51 -1.04 0.61
C -0.78 -1.38 -0.42
H -2.02 -4.09 -0.46
H -3.76 1.80 -1.44
H -2.95 2.97 -3.34
H 2.43 -2.76 2.48
H 3.86 -0.80 -0.40
H -0.47 2.57 0.05
H -0.46 -1.33 -1.46
S -2.49 -1.78 -0.42
H 3.90 -0.28 1.30
H -3.63 -3.67 -1.11
H -2.21 4.55 -3.22
H -4.44 2.73 -0.13
C 1.58 0.27 0.27
H -2.09 3.83 1.32
H 1.86 0.50 -0.77
C -0.96 1.62 -1.79
O -2.94 -1.85 0.95
H -0.01 1.13 -2.03
H 3.89 -3.72 2.75
H -1.68 -0.10 2.56
H 2.01 1.05 0.90
H 3.85 -4.46 0.32
C -2.57 -3.41 -1.10
H 3.83 -3.25 -0.97
H -3.41 2.90 2.04
C -3.52 2.55 -0.69
H -0.25 -2.20 0.07
H -1.74 0.97 -2.19
O 2.09 -1.00 0.64
C -2.44 2.82 1.56
C -2.33 3.61 -2.69

Structure: C[C@H]1CCCCC[C@@H]1[Si@](C)(COCC(C)(C)C)CS(C)(=O)=O

41
C13H25N3
H 0.56 -3.57 -1.13
C -1.43 -1.99 1.27
H -2.04 -2.51 2.01
H -1.34 -1.72 -1.54
H 1.94 -0.54 -2.64
H 2.70 1.13 0.66
H -1.16 -3.87 0.32
H -0.30 0.33 -2.31
H 1.32 3.50 0.08
H -1.18 3.66 -1.26
H -2.80 2.35 -0.56
C -0.95 2.60 -1.31
C 0.24 -0.03 1.10
C -0.11 2.11 -0.15
H 1.01 -0.73 0.79
C -0.35 0.59 -0.20
H 0.03 -1.94 -2.57
C 1.69 -0.04 -1.70
H -0.67 2.42 0.74
H 2.49 2.55 1.66
C 0.19 -0.15 -1.46
H -0.47 2.40 -2.27
H -1.52 -0.14 2.33
N -1.83 0.64 -0.28
C -0.75 -0.82 1.96
H 0.29 1.68 2.45
N 1.28 2.50 -0.07
C 0.36 -2.65 -0.58
H 0.14 -3.46 1.41
C 0.99 1.02 1.93
C -0.25 -1.63 -1.56
C 1.95 1.82 1.06
H 1.34 -2.31 -0.25
H 2.27 -0.51 -0.91
N -2.18 1.80 -1.14
C -0.51 -3.05 0.64
H -2.15 -0.15 -0.82
H -0.21 -1.19 2.83
H 2.00 1.00 -1.76
H 1.56 0.51 2.71
H -2.13 -1.63 0.52

Structure: C[C@H]1CCCCC[C@@H]2CCN[C@H]3CNN[C@@]213

52
C17H29F3N2O
F 1.62 -1.29 -3.32
H -0.87 -1.46 -0.84
C -1.07 -3.87 0.15
H -1.65 -4.47 2.13
F 0.67 0.56 -3.83
H -1.53 -3.24 -0.61
C 2.46 -2.42 -0.63
C 0.22 -0.78 0.87
H 0.83 -3.49 1.13
C -0.47 4.25 0.11
C 0.96 -2.57 -0.81
H 0.94 2.26 -2.96
C 0.14 3.20 0.97
C 0.18 -1.25 -0.60
H -1.32 -4.89 -0.13
H -1.09 1.16 -2.23
H 2.96 -3.37 -0.83
H 1.01 4.93 2.05
H 0.94 -4.61 -0.20
H -0.94 3.99 -1.88
H 1.58 0.25 -1.30
N -0.91 3.46 -1.02
N 1.04 2.47 0.09
H -0.66 2.51 1.24
C 0.57 -0.09 -1.54
H -0.21 -2.68 2.76
H -1.05 0.92 -0.51
C -1.19 -2.41 2.34
H 0.44 0.28 0.90
F -0.53 -1.16 -3.35
H -2.80 -3.42 1.34
C -1.06 -1.04 1.68
C -1.73 -3.58 1.51
C 0.59 -0.51 -3.00
H 2.89 -1.68 -1.31
C 0.22 2.45 -1.16
C 0.46 -3.68 0.12
H -1.09 -0.30 2.48
H 0.31 4.97 -0.17
H 0.08 3.87 3.14
C 0.17 4.23 2.12
H -1.85 -2.32 3.20
H 2.71 -2.13 0.39
H -1.94 -0.84 1.06
O 1.09 2.82 -2.20
H 1.05 -1.26 1.39
C -1.11 4.82 1.41
H -1.27 5.90 1.47
C -0.41 1.09 -1.37
H 0.76 -2.91 -1.83
H 1.85 3.04 -0.13
H -2.00 4.28 1.72

Structure: C[C@H]1CCCCCC[C@H]1[C@H](CC1(O)N[C@H]2CC[C@@H]2N1)C(F)(F)F

52
C17H29F3N2O
H 0.52 -5.17 1.83
F -1.12 0.91 -3.28
C -0.48 -0.10 -2.68
H -1.36 4.71 -0.20
H -0.27 5.37 1.70
H -1.12 -4.70 1.46
H 2.02 -3.03 0.66
N -1.25 2.52 1.03
H 0.99 -2.22 -2.06
H 1.35 4.66 1.96
O -3.09 2.53 -0.43
H 2.85 -0.84 -0.06
H -0.06 0.10 1.28
H -1.47 3.21 -2.07
C 0.49 4.70 1.30
C 0.22 -0.93 1.07
C 2.53 -1.11 -1.07
F 0.70 -0.22 -3.30
H 1.67 4.53 -0.56
H -1.07 1.69 1.57
C -1.69 0.67 -0.66
C 0.07 -3.17 2.38
H -1.58 -2.02 1.59
H 2.28 -3.80 -0.87
C -0.35 0.11 -1.17
H -0.34 -3.50 3.34
C 0.04 -1.20 -0.44
C -0.09 3.36 0.79
F -1.19 -1.21 -2.96
C 0.74 4.99 -0.23
H -0.55 -3.74 -0.60
H 0.47 -5.14 -0.49
C -1.72 2.17 -0.34
H 0.43 0.86 -1.05
H -3.24 3.14 0.29
C -0.08 -4.35 1.42
H -2.47 0.49 -1.39
H -0.83 -1.85 -0.55
H -2.00 0.14 0.24
H 1.28 -0.99 1.34
C 0.30 -4.15 -0.05
C -0.59 -1.84 2.01
H 0.79 2.74 0.55
C 1.25 -1.95 -1.03
H 3.34 -1.69 -1.51
H 0.68 6.01 -0.57
H 2.42 -0.20 -1.65
C 1.53 -3.26 -0.29
C -0.49 4.07 -0.44
N -0.88 2.96 -1.29
H 1.13 -2.98 2.57
H -0.75 -1.29 2.94

Structure: C[C@H]1CCCCCC[C@H]1[C@H](CC1(O)N[C@@H]2CC[C@H]2N1)C(F)(F)F